Relaxed molecules, calculated positions (bohr). Atoms in the order of the SMILES, hydrogens last

# OCCSCc1ccc(C(F)(F)F)cc1

atom x y z
O1 -6.778 -4.614 2.213
C2 -5.341 -2.371 2.240
C3 -4.742 -1.426 -0.403
S4 -3.107 -3.747 -2.303
C5 -0.077 -3.861 -0.693
C6 1.236 -1.350 -0.598
C7 2.027 -0.167 -2.817
C8 3.247 2.149 -2.734
C9 3.679 3.314 -0.413
C10 4.925 5.857 -0.320
F11 6.501 6.209 -2.263
F12 3.222 7.734 -0.408
F13 6.255 6.178 1.803
C14 2.889 2.169 1.809
C15 1.671 -0.157 1.708
H16 -5.985 -5.731 1.013
H17 -6.468 -0.958 3.226
H18 -3.589 -2.626 3.313
H19 -6.491 -1.053 -1.425
H20 -3.635 0.311 -0.338
H21 1.017 -5.220 -1.786
H22 -0.314 -4.629 1.202
H23 1.674 -1.067 -4.618
H24 3.879 3.045 -4.455
H25 3.230 3.076 3.605
H26 1.072 -1.061 3.443

Aromatic bonds: C6:C7, C6:C15, C7:C8, C8:C9, C9:C14, C14:C15

# C=CCOCOCF

atom x y z
C1 0.214 -5.057 0.949
C2 -1.523 -3.301 1.432
C3 -0.880 -0.628 2.077
O4 -1.985 1.122 0.333
C5 -0.897 1.061 -2.049
O6 1.644 1.902 -2.083
C7 1.988 4.331 -1.217
F8 2.462 4.337 1.347
H9 2.207 -4.598 0.990
H10 -0.300 -6.986 0.519
H11 -3.517 -3.770 1.364
H12 -1.669 -0.102 3.901
H13 1.161 -0.361 2.147
H14 -0.817 -0.843 -2.831
H15 -2.059 2.295 -3.221
H16 3.655 5.099 -2.135
H17 0.316 5.495 -1.525

Double bond: C1=C2

# O=C(Cl)CCF

atom x y z
O1 1.108 3.223 -1.782
C2 0.402 1.151 -2.270
Cl3 0.083 0.143 -5.464
C4 -0.305 -0.871 -0.419
C5 0.006 0.037 2.274
F6 -0.642 -1.928 3.874
H7 0.872 -2.522 -0.778
H8 -2.251 -1.437 -0.788
H9 -1.226 1.631 2.680
H10 1.951 0.574 2.668

Double bond: O1=C2